A distorted molecule, computed positions (Å), displacements from the relaxed shape (Å), forces (meV/Å, ±9) and work on the way back, half of force times distance (meV). Atoms in the order of the SMILES, hydrogens last

**CN(C)CN(C=O)CC(F)(F)F**

C1: at (1.306, 1.564, -1.221); moved by (0.058, 0.115, -0.043); force (-5100, 1450, 8971); work (257)
N2: at (-0.279, 1.011, -0.984); moved by (-0.161, -0.015, -0.062); force (7552, 1258, 5318); work (782)
C3: at (-0.983, 1.578, -1.965); moved by (0.012, 0.142, 0.041); force (-1013, -29476, 1965); work (2059)
C4: at (-0.227, -0.415, -0.804); moved by (-0.025, -0.009, -0.078); force (1356, 1686, 2529); work (123)
N5: at (0.518, -0.856, 0.446); moved by (0.119, -0.047, -0.079); force (-10367, 6803, 1946); work (854)
C6: at (1.520, -1.546, 0.570); moved by (-0.074, -0.080, 0.016); force (8294, -2018, -376); work (229)
O7: at (2.193, -1.720, 1.574); moved by (-0.022, 0.012, 0.015); force (-343, -853, 1070); work (-7)
C8: at (-0.188, -0.290, 1.808); moved by (-0.037, 0.021, 0.047); force (7985, 5921, -5460); work (214)
C9: at (-1.199, -1.034, 2.149); moved by (0.076, 0.148, -0.125); force (-7031, -11633, 6946); work (1562)
F10: at (-1.621, -0.812, 3.420); moved by (0.102, -0.097, -0.023); force (-590, 2509, -262); work (149)
F11: at (-0.739, -2.391, 2.496); moved by (0.157, 0.054, 0.043); force (868, 1006, -1723); work (-58)
F12: at (-2.308, -1.408, 1.491); moved by (0.010, -0.210, 0.064); force (670, 2123, -1285); work (261)
H13: at (1.828, 1.272, -0.282); moved by (-0.063, 0.105, 0.066); force (-95, 394, -983); work (9)
H14: at (1.203, 2.601, -1.331); moved by (-0.073, 0.069, -0.054); force (109, 1224, -241); work (-45)
H15: at (1.520, 1.063, -1.968); moved by (-0.132, 0.058, 0.133); force (2788, -4362, -7278); work (794)
H16: at (-1.882, 1.043, -1.912); moved by (0.137, -0.097, -0.129); force (-2526, 390, 33); work (194)
H17: at (-1.011, 2.325, -2.160); moved by (-0.047, -0.195, -0.057); force (-883, 28175, -5456); work (2571)
H18: at (-0.663, 1.064, -2.872); moved by (0.042, 0.067, 0.099); force (385, 279, -1358); work (50)
H19: at (0.360, -0.958, -1.442); moved by (0.054, 0.011, 0.080); force (715, -1369, -2942); work (106)
H20: at (-1.209, -0.686, -0.638); moved by (0.045, 0.000, 0.096); force (-2028, -1291, -383); work (64)
H21: at (2.077, -1.646, -0.379); moved by (0.134, 0.091, 0.074); force (-547, -910, -512); work (97)
H22: at (0.633, -0.341, 2.571); moved by (0.000, -0.033, 0.057); force (-993, 41, -638); work (19)
H23: at (-0.538, 0.779, 1.594); moved by (0.000, 0.085, -0.018); force (795, -1346, 119); work (58)

Sum of the work: 10342 meV. Energy above the relaxed shape: 9240 meV